# Reaction enthalpies from bond strengths (computed, gas phase, 298.15 K, bond dissociation enthalpies in kcal/mol, ±0.5 kcal/mol)

C=Cc1nc(OC(C)=O)co1 + Br (hydrogen bromide) → CC(=O)OBr + C=Cc1ncco1
Broken: O-C in C=Cc1nc(OC(C)=O)co1 106.4, Br-H in Br (hydrogen bromide) 87.2
Formed: O-Br in CC(=O)OBr 42.5, C-H in C=Cc1ncco1 118.5
ΔH = 193.6 - 161.0 = 32.6 kcal/mol